Conformers, computed (isolated molecules, atoms numbered as in the SMILES, hydrogens last, ±0.4 kJ/mol):

**N#CN1CC[C@@H]2[C@@H](O)CS[C@@H]2C1**

conformer: shape | relative energy (kJ/mol)
1: C6-C7-O8-H19 -175° | 0.0
2: C6-C7-O8-H19 79° | 0.3
3: C6-C7-O8-H19 171° | 0.8
4: C6-C7-O8-H19 -80° | 4.1
5: C6-C7-O8-H19 74° | 8.7

**N#CN1CC[C@@H]2[C@H](C1)SC[C@@H]2O**

1: C10-C11-O12-H24 60° | 0.0
2: C10-C11-O12-H24 -32° | 1.8
3: C10-C11-O12-H24 67° | 6.3
4: C10-C11-O12-H24 -54° | 7.8
5: C10-C11-O12-H24 163° | 7.9